Geometry (calculated, gas phase, Å, at the energy minimum)

30
C10H17BO2
C -2.304 -1.751 -0.663
H -3.269 0.173 1.010
H 4.354 2.661 -2.024
O 3.928 0.782 -0.604
O 3.451 2.786 -1.724
H 0.778 -0.607 2.027
C 1.546 1.771 -0.380
H 1.244 2.815 -0.249
C -2.238 0.340 0.694
H -1.793 -2.680 -0.922
H 0.331 -1.781 -0.190
C 1.428 1.025 0.912
C 0.029 0.001 -1.303
H -0.503 -0.396 -2.158
H -2.252 0.958 -0.205
B 3.047 1.776 -0.907
H -2.415 -1.156 -1.568
C -0.067 -0.771 -0.017
H 3.532 0.119 -0.034
H -3.305 -2.004 -0.312
H 0.705 1.633 -2.422
C -1.581 -1.846 1.700
H 1.966 1.426 1.764
C -1.547 -0.994 0.430
C 0.708 1.140 -1.456
C 0.755 -0.120 1.060
H -2.612 -2.104 1.945
H -1.164 -1.319 2.557
H -1.026 -2.776 1.563
H -1.727 0.899 1.478

Structure: CC(C)(C)[C@H]1C=C[C@H](B(O)O)C=C1

33
C12H12N4O3S2
C 2.005 -1.589 0.346
C 0.711 3.097 -0.374
H 0.758 4.128 -0.050
H 2.796 2.948 -0.913
O -3.814 0.542 1.085
C 1.841 2.443 -0.854
C 0.588 -0.861 -1.677
H -1.617 2.088 1.959
H -0.799 -2.466 -2.012
H -0.458 0.715 2.105
S 3.258 -2.514 1.072
N 1.321 -0.862 1.184
N 1.793 1.181 -1.268
H -0.715 -1.948 -0.334
N -0.471 2.492 -0.307
C 1.753 -1.657 -1.123
C 2.757 -1.822 2.552
S -2.452 0.094 1.022
H -1.917 0.770 3.137
O 2.436 -2.388 -1.805
H -2.610 1.285 -0.950
H -1.971 -0.334 -2.592
O -2.166 -1.295 1.254
H 0.751 -0.837 -2.757
C -1.928 -0.685 -1.558
N 1.752 -0.992 2.469
C -0.721 -1.595 -1.363
C -0.523 1.215 -0.701
C 0.613 0.561 -1.184
C -1.496 1.030 2.168
H 3.236 -2.050 3.490
C -1.866 0.547 -0.656
H -2.846 -1.239 -1.365

Structure: CS(=O)(=O)[C@@H]1CC[C@H](C(=O)c2nncs2)c2nccnc21

24
C11H10N2O
C 0.895 0.818 1.427
H -2.400 -0.229 -0.799
H 1.841 -0.747 -0.615
H -0.642 3.514 4.071
H -1.245 -2.947 -4.405
H -2.501 -1.775 -2.716
H 2.069 2.147 3.615
C 0.395 3.263 4.236
C -1.494 -0.679 -1.179
H 0.404 -3.153 -4.326
C 0.834 -1.838 -2.145
C -0.275 -0.377 -0.564
C -0.383 -2.136 -2.756
H 1.745 -2.292 -2.515
C -0.214 0.538 0.578
C 1.030 2.393 3.445
C -1.548 -1.544 -2.257
H 1.888 0.409 1.392
N -1.271 1.227 0.946
C 0.411 1.719 2.321
C 0.883 -0.969 -1.065
O -0.881 1.977 2.052
N -0.448 -3.056 -3.801
H 0.908 3.736 5.059

Structure: C=Cc1cc(-c2ccc(N)cc2)no1

33
C12H13ClN2O5
C -1.993 -1.477 -0.561
C -3.043 -0.465 -0.663
C 2.565 1.829 0.448
H 0.181 -2.691 0.155
H 3.181 -0.879 -0.089
H 3.928 0.709 1.677
C 2.875 0.667 1.400
N 0.234 -0.571 1.583
O -4.273 -0.814 -0.169
H 1.672 0.286 -1.427
H 2.309 0.784 2.327
C 0.894 0.432 -0.663
C 1.128 1.799 -0.072
H 2.739 -1.503 1.501
H 1.278 -2.222 -1.157
O -2.192 -2.556 -0.043
H 0.401 2.022 0.703
C -3.145 0.802 -1.153
H -0.708 -1.564 -2.236
C 2.558 -0.703 0.789
C -0.639 -1.188 -1.211
C 1.112 -0.701 0.335
C -5.035 0.264 -0.393
C 0.524 -1.862 -0.459
H -6.060 0.208 -0.074
Cl 0.911 3.050 -1.328
H 2.744 2.782 0.942
N -4.439 1.255 -0.974
O -0.368 0.215 -1.252
H -2.380 1.405 -1.602
H 3.233 1.784 -0.415
O 0.553 -1.255 2.539
O -0.747 0.157 1.541

Structure: O=C(c1cnco1)[C@@H]1C[C@@]2([N+](=O)[O-])CCC[C@@H](Cl)[C@@H]2O1

33
C12H13ClN2O5
O -3.814 1.694 1.640
O 2.844 0.837 1.286
O -0.662 -0.120 -0.478
H 2.277 -2.578 0.205
H 2.225 1.409 -1.082
N 2.435 -0.308 1.417
C 1.258 -0.744 0.588
H 0.820 -2.326 -0.749
H 3.448 -0.829 -1.180
C 0.120 -1.209 1.497
H 0.488 1.283 0.531
H 0.175 -2.274 1.701
C -4.367 2.594 0.817
C 0.604 0.433 -0.150
Cl 0.335 2.093 -2.262
C 1.330 0.880 -1.401
C -1.124 -0.815 0.678
H 0.787 -0.733 -2.699
C 1.720 -1.839 -0.369
O 2.913 -1.142 2.167
C 1.698 -0.269 -2.318
H 2.817 -2.110 -2.196
H 0.131 -0.683 2.450
H -1.673 -1.689 0.324
C 2.524 -1.291 -1.540
O -2.276 -0.283 2.685
H -2.330 1.394 -1.239
C -2.878 1.059 0.864
C -2.111 -0.002 1.516
C -2.929 1.623 -0.378
N -3.897 2.609 -0.389
H 2.255 0.120 -3.168
H -5.143 3.214 1.228

Structure: O=C(c1cnco1)[C@@H]1C[C@@]2([N+](=O)[O-])CCC[C@@H](Cl)[C@H]2O1

33
C12H13ClN2O5
O 2.151 -1.895 0.396
H -1.020 2.901 5.387
C -0.602 2.465 2.281
C -0.953 2.617 4.352
H -2.706 0.173 0.154
H 2.007 -1.975 -3.372
Cl 2.333 1.327 -0.619
H -1.913 -1.838 -0.688
C 0.591 -2.043 -1.753
H 0.680 1.912 -2.145
H 0.726 0.081 -3.681
C 0.123 -1.181 -0.593
O -1.492 1.438 4.014
H 2.649 -1.416 -1.842
C -1.690 -0.022 0.510
C 1.017 0.950 -1.766
H 2.400 0.494 -3.345
N -0.412 3.280 3.382
H 0.860 -3.039 -1.412
H -0.243 2.725 1.305
O -2.282 -0.768 2.662
C -1.236 -1.436 0.063
C -1.752 0.117 2.024
C -0.139 0.236 -1.115
C 1.772 -1.387 -2.485
H -0.258 -2.142 -2.434
O 0.855 -0.619 1.561
O -0.803 0.925 -0.093
H -1.201 -2.120 0.905
C 1.502 0.058 -2.910
H -0.844 0.065 -1.947
N 1.144 -1.223 0.541
C -1.265 1.339 2.665

Structure: O=C(c1cnco1)[C@@H]1C[C@@]2([N+](=O)[O-])CCC[C@H](Cl)[C@@H]2O1